**Reaction enthalpies from bond strengths (calculated, isolated molecules, 298.15 K, bond dissociation enthalpies in kJ/mol, ±2 kJ/mol)**

CN(C)c1ccc(O)cc1 + chloromethane, CCl -> methane, C + CN(C)c1ccc(O)c(Cl)c1
Broken: H-C in CN(C)c1ccc(O)cc1 471.9, C-Cl in chloromethane, CCl 349.7
Formed: H-C in methane, C 438.0, C-Cl in CN(C)c1ccc(O)c(Cl)c1 413.7
ΔH = 821.6 - 851.7 = -30.1 kJ/mol